Reaction enthalpies from bond strengths (calculated, gas phase, 298.15 K, bond dissociation enthalpies in kJ/mol, from a machine-learned potential, ±2 kJ/mol):

O=[N+]([O-])c1ccc(CCCO)cc1 + chloromethane, CCl -> 1-butanol, CCCCO + O=[N+]([O-])c1ccc(Cl)cc1
Broken: C-C in O=[N+]([O-])c1ccc(CCCO)cc1 439.2, C-Cl in chloromethane, CCl 349.7
Formed: C-C in 1-butanol, CCCCO 374.1, C-Cl in O=[N+]([O-])c1ccc(Cl)cc1 404.5
ΔH = 788.9 - 778.6 = 10.3 kJ/mol

OB(O)CCCOC(F)(F)F + hydrogen bromide, Br -> OB(O)CCCBr + OC(F)(F)F
Broken: C-O in OB(O)CCCOC(F)(F)F 416.3, Br-H in hydrogen bromide, Br 364.7
Formed: C-Br in OB(O)CCCBr 297.5, O-H in OC(F)(F)F 500.1
ΔH = 781.0 - 797.6 = -16.6 kJ/mol

OCCCB(O)O + chlorine, ClCl -> hydrogen chloride, Cl + OB(O)CCC(O)Cl
Broken: H-C in OCCCB(O)O 402.5, Cl-Cl in chlorine, ClCl 242.0
Formed: H-Cl in hydrogen chloride, Cl 431.1, C-Cl in OB(O)CCC(O)Cl 352.9
ΔH = 644.5 - 784.0 = -139.5 kJ/mol

OCCCCCCF + chloromethane, CCl -> CCCCCO + FCCCl
Broken: C-C in OCCCCCCF 376.8, C-Cl in chloromethane, CCl 349.7
Formed: C-C in CCCCCO 373.9, C-Cl in FCCCl 352.2
ΔH = 726.5 - 726.1 = 0.4 kJ/mol